Reaction enthalpies from bond strengths, calculated (gas phase, 298.15 K, bond dissociation enthalpies in kcal/mol, ±0.4 kcal/mol):

NCC=CC[SiH3] + OO (hydrogen peroxide) → OCC=CC[SiH3] + NO (hydroxylamine); broken C-N in NCC=CC[SiH3] 70.1, O-O in OO (hydrogen peroxide) 50.1; formed C-O in OCC=CC[SiH3] 78.7, N-O in NO (hydroxylamine) 63.6; ΔH 120.2 - 142.3 = -22.1 kcal/mol

O=CC=CC[SiH3] + F (hydrogen fluoride) → O=CC=CF + C[SiH3]; broken C-C in O=CC=CC[SiH3] 101.4, F-H in F (hydrogen fluoride) 136.3; formed C-F in O=CC=CF 124.3, C-H in C[SiH3] 101.5; ΔH 237.7 - 225.8 = 11.9 kcal/mol

[SiH3]CC=CBr + O (water) → OC([SiH3])C=CBr + [H][H] (hydrogen); broken C-H in [SiH3]CC=CBr 85.8, O-H in O (water) 118.6; formed C-O in OC([SiH3])C=CBr 74.5, H-H in [H][H] (hydrogen) 104.1; ΔH 204.4 - 178.6 = 25.8 kcal/mol